Computed enthalpies of isomers (gas phase, 298.15 K)

**C10H15NOS (±1 kJ/mol)**

isomer: relative enthalpy (kJ/mol)
C[C@H]1CCC[C@H](Oc2cscn2)C1: 0.9
C[C@H]1CCC[C@@H](Oc2cscn2)C1: 0.0

**C10H14O2 (±0.9 kJ/mol)**

COC(=O)[C@H]1C[C@@H]1/C=C\C1CC1: 3.8
COC(=O)[C@H]1C[C@@H]1/C=C/C1CC1: 0.0
COC(=O)[C@H]1C[C@H]1/C=C/C1CC1: 4.1
COC(=O)[C@H]1C[C@H]1/C=C\C1CC1: 4.5

**C14H21F3N2O4S (±1.4 kJ/mol)**

CC(C)(C)c1nc(O[C@H]2CCC[C@@H](S(N)(=O)=O)C2)oc1C(F)(F)F: 0.0
CC(C)(C)c1nc(O[C@H]2CCC[C@H](S(N)(=O)=O)C2)oc1C(F)(F)F: 0.2

**C15H22N4O2Si (±4 kJ/mol)**

CC(=O)N(C)c1ccc([C@H](O)c2cnn[nH]2)cc1[Si](C)(C)C: 0.0
CC[C@](O)(C[Si](C)(C)c1cncc(/C=N/O)c1)c1cnc[nH]1: 80.4

**C10H12N2S2 (±1 kJ/mol)**

c1ncc2c(n1)CS[C@H]1SCCC[C@@H]21: 0.0
c1ncc2c(n1)CS[C@H]1SCCC[C@H]21: 6.4

**C12H12FNO (±1 kJ/mol)**

C=C(C)[C@H]1C(=O)N[C@H]1c1ccc(F)cc1: 0.3
C=C(C)[C@H]1C(=O)N[C@@H]1c1ccc(F)cc1: 0.0

**C6H12BNO2 (±0.8 kJ/mol)**

N[C@H]1CCC=C[C@H]1B(O)O: 2.3
N[C@H]1CCC=C[C@@H]1B(O)O: 0.0

**C6H12BO4P (±0.9 kJ/mol)**

CP(C)/C(O)=C\C(=O)CB(O)O: 40.1
CP(C)/C(O)=C/C(=O)CB(O)O: 0.0